Calculated positions (Å) and forces (kcal/mol/Å, ±0.2), a distorted molecule. Atoms in the order of the SMILES, hydrogens last

O=C(Cc1ccc(F)cc1)OCc1ccncc1:

Energy above the relaxed shape: 25.7 kcal/mol

atom x y z Fx Fy Fz
O1 0.112 1.445 -2.380 0.2 -0.3 0.4
C2 -0.590 0.499 -2.137 1.3 0.3 -0.4
C3 -0.278 -0.930 -2.499 -0.1 -0.1 -0.3
C4 0.311 -1.588 -1.271 -0.2 0.0 -0.5
C5 -0.403 -2.546 -0.557 0.3 -0.2 0.6
C6 0.112 -3.095 0.613 0.4 0.7 -0.3
C7 1.348 -2.659 1.056 -0.5 -0.3 -0.2
F8 1.848 -3.177 2.190 0.0 0.0 0.1
C9 2.084 -1.708 0.374 0.3 0.2 -0.3
C10 1.556 -1.175 -0.795 0.1 -0.4 0.6
O11 -1.724 0.574 -1.410 4.7 5.6 11.5
C12 -1.890 1.812 -0.700 26.5 26.0 12.8
C13 -0.857 2.002 0.502 -187.3 -280.7 -66.8
C14 -0.184 2.995 0.737 116.2 188.2 30.1
C15 0.676 2.981 1.828 20.8 -5.9 29.2
N16 0.826 1.935 2.643 6.5 26.9 -7.8
C17 0.090 0.852 2.374 -18.9 -20.2 -11.8
C18 -0.803 0.769 1.315 30.0 52.9 5.9
H19 0.431 -0.922 -3.323 -0.3 0.0 0.2
H20 -1.187 -1.445 -2.802 0.0 0.1 0.1
H21 -1.373 -2.865 -0.912 -0.2 -0.1 -0.2
H22 -0.426 -3.842 1.176 -0.3 -0.3 0.1
H23 3.041 -1.391 0.761 -0.1 0.0 -0.1
H24 2.107 -0.416 -1.333 0.2 0.2 -0.1
H25 -2.926 1.802 -0.374 3.2 -0.6 5.4
H26 -1.723 2.651 -1.372 -4.2 -0.6 -5.0
H27 -0.239 3.864 0.095 2.8 3.8 1.4
H28 1.284 3.849 2.053 0.0 -0.9 0.7
H29 0.227 0.008 3.037 0.9 -0.3 1.4
H30 -1.357 -0.143 1.140 -2.5 6.0 -6.8

Bond to hydrogen, length, relaxed length, force on H away from its neighbour:
C3–H19 1.087 1.087 -0.3
C3–H20 1.088 1.088 -0.1
C5–H21 1.081 1.081 0.3
C6–H22 1.079 1.079 0.4
C9–H23 1.080 1.080 -0.1
C10–H24 1.081 1.081 0.3
C12–H25 1.086 1.086 -1.4
C12–H26 1.088 1.088 2.0
C14–H27 1.082 1.082 2.1
C15–H28 1.083 1.083 -0.6
C17–H29 1.082 1.082 1.2
C18–H30 1.081 1.081 -2.7